## Enthalpies of isomers (calculated, isolated molecules, 298.15 K)

### C10H10FNO3 (±0.7 kcal/mol)

{"isomer": "O=C(CCF)O/N=C\\Oc1ccccc1", "enthalpy_above_the_lowest_of_these_kcal_per_mol": 61.1}
{"isomer": "COC(=O)c1cccc(C(=O)NCF)c1", "enthalpy_above_the_lowest_of_these_kcal_per_mol": 0.0}

### C9H10N2O2 (±0.2 kcal/mol)

{"isomer": "COCC(=O)/N=C\\c1ccncc1", "enthalpy_above_the_lowest_of_these_kcal_per_mol": 3.2}
{"isomer": "COCC(=O)/N=C/c1ccncc1", "enthalpy_above_the_lowest_of_these_kcal_per_mol": 0.0}